Acidities, computed (gas phase, 298.15 K, ±0.5 kcal/mol):

**CS(=O)C=CC=O**

ion formed         atom  deprotonation enthalpy (kcal/mol)
[CH2-]S(=O)C=CC=O  C     361.1

**N#CC1CCCC1CO**

ion formed       atom  deprotonation enthalpy (kcal/mol)
N#CC1CCCC1C[O-]  O     362.7
N#C[C-]1CCCC1CO  C     365.1

**CCOC(=O)NCS**

ion formed      atom  deprotonation enthalpy (kcal/mol)
CCOC(=O)NC[S-]  S     344.7
CCOC(=O)[N-]CS  N     352.4

**CSCC(O)CC=O**

ion formed       atom  deprotonation enthalpy (kcal/mol)
CSCC(O)[CH-]C=O  C     349.8
CSCC([O-])CC=O   O     359.7